Computed geometry (gas phase, Å, at the energy minimum)

29
C9H18O2
C -2.04 2.41 0.82
O 1.61 -1.42 -1.62
H -0.25 -1.36 0.18
H 2.89 -0.43 -2.92
C 1.59 -0.99 1.20
H 0.20 0.07 -1.78
H 0.49 1.49 0.97
H -0.58 0.44 1.87
C 1.05 -1.57 2.47
H -3.39 0.56 -0.61
H 0.36 -2.42 2.34
H 1.74 0.56 -1.07
C 0.46 -0.54 0.27
C 1.01 -0.25 -1.11
H 1.33 -0.92 -3.62
C -2.51 0.14 -0.13
C 2.12 -1.21 -2.92
H -1.30 3.19 0.97
C -0.25 0.69 0.86
O 1.30 -1.16 3.58
C -1.45 1.22 0.08
H -1.12 1.57 -0.90
H -2.88 2.84 0.27
H 2.26 -0.16 1.44
H 2.16 -1.77 0.70
H -2.82 -0.27 0.83
H 2.56 -2.15 -3.25
H -2.15 -0.68 -0.75
H -2.41 2.10 1.81

Structure: COC[C@@H](CC=O)CC(C)C

20
C7H8O5
O -1.17 -0.99 -0.99
H 2.38 -0.34 -1.43
O -0.67 0.53 1.69
C -1.02 1.28 0.82
H -0.06 2.88 -0.15
O 0.97 -1.32 -0.40
H -1.63 -3.11 0.39
H -0.75 1.69 -1.23
H -0.58 -2.33 1.59
O 3.16 2.11 0.63
H 0.74 -0.17 -2.09
C -0.64 -2.73 0.58
C 2.22 1.64 0.14
O -2.26 1.80 0.76
C -0.35 -1.60 -0.36
H -2.75 1.43 1.51
H 0.11 -3.51 0.48
C 1.33 -0.17 -1.18
C 1.16 1.12 -0.45
C -0.17 1.80 -0.31

Structure: CC(=O)OCC(=C=O)CC(=O)O

16
C7H7NO
H -1.62 0.05 -1.93
O 3.04 -1.00 0.30
H -0.08 3.83 -0.85
C -0.70 -1.08 2.56
H 1.27 0.48 0.54
H -1.82 0.04 -0.19
C -0.38 2.81 -0.89
C -0.73 1.66 -0.94
N 1.96 -1.52 0.43
H -0.24 -1.72 -0.96
H 0.80 -0.48 -1.68
C 0.83 -0.52 0.46
H -1.31 -1.30 3.40
C -0.01 -0.82 1.61
C -1.11 0.25 -0.99
C 0.09 -0.69 -0.87

Structure: C#CCC[C@@H](C#C)N=O

13
C7H4ClN
C 0.25 1.28 -0.98
H 1.94 -0.01 -1.32
C 1.39 -2.02 0.31
Cl -1.13 -1.86 1.94
H -2.28 0.61 1.19
H -1.53 2.34 -0.42
N 2.06 -2.95 0.43
C -0.93 1.45 -0.27
C 1.01 0.14 -0.78
C -0.60 -0.66 0.83
H 0.58 2.03 -1.68
C 0.60 -0.84 0.12
C -1.36 0.48 0.63

Structure: N#Cc1ccccc1Cl

24
C9H12ClNS
C 2.31 0.03 1.26
C -1.18 -0.84 0.35
H 3.03 -0.60 1.76
H 0.71 -0.67 2.50
H 1.44 0.83 3.07
Cl -1.30 1.36 2.71
C -1.62 -1.49 -0.79
H -2.11 -2.45 -0.71
C -0.37 0.97 -0.98
C -1.43 -0.91 -2.05
H 1.99 -0.48 0.35
H 0.37 2.07 1.23
H 3.50 1.99 1.88
H -0.65 0.79 -3.10
C 0.01 1.08 1.49
H -2.01 -1.00 -3.99
H 0.12 1.94 -1.06
H -2.56 -2.26 -3.06
C -0.80 0.33 -2.13
C 1.12 0.29 2.18
S 3.14 1.54 0.68
H -1.34 -1.30 1.32
C -0.54 0.40 0.28
N -1.82 -1.60 -3.20

Structure: Nc1ccc([C@@H](Cl)CCS)cc1

25
C8H12O3S2
H 0.70 1.72 4.45
H -0.47 -0.42 -3.40
C -0.25 -2.36 2.81
S 0.91 -0.08 0.72
O -1.65 -2.15 0.60
H -1.32 0.66 1.03
H 1.20 -0.37 -3.91
H -0.46 2.13 -5.70
C 0.28 -0.23 -0.91
C -0.62 0.10 1.65
C 0.44 0.18 -3.35
H -1.37 0.86 3.55
H 1.69 1.08 -1.76
H -0.65 -3.36 3.00
C -0.45 0.78 2.97
C 0.22 1.47 -4.09
O 0.55 2.56 -3.71
H 1.62 1.20 2.93
O -0.38 1.26 -5.28
C 0.68 1.25 3.48
H -0.05 -1.86 3.75
H 0.63 -2.41 2.19
H -0.56 -0.91 -1.03
C 0.86 0.39 -1.93
S -1.53 -1.49 1.92

Structure: C=C[C@@H](S/C=C/CC(=O)O)[S@](C)=O